**Geometry and vibrations (calculated, isolated molecules, Å, at the energy minimum)**

**C=C[C@H](Oc1ccccc1)[S@](C)=O, C10H12O2S**

Frequencies (harmonic, cm-1): 33, 58, 66, 103, 121, 177, 195, 214, 236, 264, 311, 335, 391, 419, 456, 510, 530, 600, 620, 671, 690, 703, 765, 802, 836, 859, 909, 936, 954, 956, 980, 987, 1000, 1016, 1025, 1035, 1048, 1102, 1112, 1155, 1172, 1192, 1246, 1269, 1312, 1323, 1328, 1357, 1365, 1449, 1456, 1465, 1492, 1531, 1640, 1649, 1687, 3036, 3051, 3154, 3162, 3163, 3187, 3187, 3194, 3205, 3210, 3215, 3250
Zero-point energy: 124.6 kcal/mol
Entropy at 298.15 K (vibrations below 60 cm^-1 counted as 60): 476.3 J/(mol K)
Rotational constants (GHz): 1.536, 0.387, 0.360

25
C10H12O2S
C 0.7263 1.4791 -0.8609
H -1.7053 1.4271 -3.8672
H -1.0298 0.8988 1.7594
C 0.7673 2.4909 -1.8182
H -0.9215 -3.9830 1.7977
H -0.7396 -2.4122 2.6317
C -1.0724 0.4283 -2.0881
H -1.5505 -2.4950 1.0308
C 0.7161 -0.2381 2.0646
C 0.7701 -0.8759 0.7203
H -0.2368 1.0442 3.4273
C -0.2381 0.6123 2.4376
H 1.3855 1.5150 -0.0063
H 1.7179 -0.6581 0.2191
H 1.4817 3.2936 -1.7033
O 1.8593 -3.0239 1.8594
H 1.5086 -0.5345 2.7399
O -0.3226 -0.5885 -0.1154
S 0.8117 -2.7224 0.8547
C -1.0245 1.4465 -3.0282
C -0.1010 2.4812 -2.9008
C -0.7743 -2.9140 1.6678
H -0.0619 3.2704 -3.6369
H -1.7738 -0.3888 -2.1754
C -0.1924 0.4471 -1.0097

**O=[N+]([O-])C1CCN(CO)CC1, C6H12N2O3**

Frequencies (harmonic, cm-1): 21, 67, 113, 166, 198, 240, 271, 283, 306, 380, 396, 474, 485, 536, 677, 732, 772, 788, 838, 878, 944, 953, 990, 1008, 1030, 1042, 1058, 1139, 1148, 1164, 1188, 1192, 1250, 1294, 1310, 1338, 1352, 1354, 1378, 1387, 1391, 1398, 1415, 1416, 1433, 1487, 1501, 1504, 1506, 1519, 1610, 2934, 2973, 3048, 3060, 3061, 3074, 3089, 3102, 3120, 3125, 3128, 3852
Zero-point energy: 122.8 kcal/mol
Entropy at 298.15 K (vibrations below 60 cm^-1 counted as 60): 422.3 J/(mol K)
Rotational constants (GHz): 3.028, 0.545, 0.528

23
C6H12N2O3
N 0.7601 0.0762 -2.9682
N 0.1888 0.0231 1.2220
O 0.0548 0.0436 -3.9660
H 0.0898 2.1911 -1.3788
C -0.1839 -1.1795 0.4938
H 1.5656 -1.2019 -0.7551
H 0.1523 0.8970 3.0808
C 0.4272 1.3016 -0.8464
C -0.2380 1.2268 0.5198
H 0.1398 -2.0463 1.0716
O 1.9804 0.1236 -2.9715
C -0.2278 0.0022 2.5939
H 1.5089 1.3521 -0.7302
H 0.1860 -2.0906 -1.4250
C 0.4828 -1.1981 -0.8736
H 0.0501 2.0906 1.1183
H 0.2064 -0.8796 3.0679
H -1.3306 1.2562 0.4064
O -1.6368 0.0323 2.8068
H -1.2758 -1.2522 0.3619
H -0.9863 0.0306 -1.8767
H -1.9877 -0.8508 2.6819
C 0.0741 0.0521 -1.6337

**CC(=O)Nc1c(C(C)=O)cnnc1S[C@]1(N)CSCC[C@H](Br)C1, C14H19BrN4O2S2**

Frequencies (harmonic, cm-1): 13, 23, 33, 54, 63, 66, 84, 90, 107, 114, 125, 141, 163, 179, 184, 194, 220, 236, 260, 268, 288, 292, 315, 322, 336, 366, 381, 410, 424, 427, 439, 456, 477, 506, 520, 565, 592, 603, 620, 625, 642, 680, 691, 726, 733, 788, 793, 805, 827, 840, 884, 895, 903, 930, 934, 971, 984, 998, 1020, 1023, 1040, 1049, 1060, 1073, 1079, 1132, 1145, 1152, 1178, 1185, 1212, 1242, 1257, 1266, 1274, 1298, 1308, 1319, 1334, 1354, 1356, 1380, 1387, 1400, 1407, 1418, 1436, 1456, 1468, 1471, 1473, 1478, 1486, 1487, 1493, 1502, 1567, 1618, 1685, 1724, 1781, 3040, 3044, 3050, 3054, 3065, 3071, 3089, 3096, 3124, 3126, 3128, 3128, 3145, 3170, 3175, 3207, 3465, 3503, 3555
Zero-point energy: 206.3 kcal/mol
Entropy at 298.15 K (vibrations below 60 cm^-1 counted as 60): 689.9 J/(mol K)
Rotational constants (GHz): 0.250, 0.126, 0.097

42
C14H19BrN4O2S2
H -3.4785 0.6200 4.1165
H -2.7857 2.8674 4.5485
C -0.8888 -2.1209 -2.2520
C 3.0250 0.5411 -1.8878
H 0.7928 2.9424 1.7750
H 1.5557 -5.0032 -3.5414
C -2.4783 0.8910 3.7726
H 4.9879 1.2510 -2.2622
C 4.5069 0.5041 -1.6405
H -1.7716 0.5599 4.5347
H -0.0568 0.3751 2.4770
C -0.2981 2.9315 1.7876
S -0.6825 3.0007 3.5504
O 2.4432 1.4839 -2.3729
C 0.7648 -4.3138 -3.2659
N -2.1174 2.0749 0.4435
H -2.0464 2.9479 -0.0647
S 0.5368 1.5772 -0.3173
H 4.9253 -0.4803 -1.8429
H 0.2414 -3.9675 -4.1557
C -0.8841 0.4061 1.7674
H 2.9025 -1.4759 -1.5087
H -1.3469 -3.0172 -2.6442
C 1.3776 -3.1619 -2.5182
O 2.5624 -3.1790 -2.2249
C -2.2083 0.1426 2.4803
N 2.3668 -0.6166 -1.4854
H -0.7424 -0.4138 1.0679
C -0.8267 1.7312 0.9843
C 1.0078 -0.8144 -1.6391
C 0.5032 -2.0158 -2.1358
H -2.9523 2.7814 2.7927
H 0.0413 -4.8298 -2.6344
N -1.7429 -1.1730 -1.9103
H -2.3843 1.3687 -0.2359
H 4.6889 0.7400 -0.5924
C -2.3877 2.4077 3.6444
Br -2.2630 -1.7801 2.9060
H -0.6410 3.8443 1.3000
N -1.2595 -0.0448 -1.3842
C 0.0455 0.1472 -1.2191
H -3.0326 0.2705 1.7871

**CC(=O)Nc1c(C(C)=O)cnnc1S[C@]1(N)CSCC[C@@H](Br)C1, C14H19BrN4O2S2**

Frequencies (harmonic, cm-1): 13, 22, 33, 45, 61, 65, 83, 97, 107, 114, 142, 144, 157, 170, 186, 194, 200, 242, 251, 274, 310, 321, 329, 337, 360, 373, 382, 403, 422, 435, 462, 473, 497, 518, 566, 572, 594, 602, 619, 622, 627, 643, 677, 695, 739, 761, 796, 804, 827, 852, 881, 897, 912, 933, 937, 962, 970, 995, 997, 1019, 1045, 1049, 1060, 1077, 1081, 1139, 1147, 1150, 1164, 1196, 1207, 1221, 1254, 1256, 1267, 1273, 1297, 1307, 1328, 1352, 1360, 1370, 1380, 1400, 1401, 1406, 1436, 1457, 1472, 1477, 1487, 1489, 1492, 1497, 1500, 1502, 1568, 1618, 1685, 1725, 1784, 3050, 3052, 3052, 3058, 3066, 3068, 3093, 3107, 3111, 3116, 3121, 3124, 3125, 3170, 3175, 3206, 3485, 3495, 3570
Zero-point energy: 206.3 kcal/mol
Entropy at 298.15 K (vibrations below 60 cm^-1 counted as 60): 685.4 J/(mol K)
Rotational constants (GHz): 0.245, 0.145, 0.124

42
C14H19BrN4O2S2
H -2.2902 -1.7029 0.4196
H -3.4558 -3.5671 -3.2661
C -2.2083 -1.9449 2.9607
H 4.1263 0.6236 0.4940
N 3.4641 0.9922 -0.1772
H -0.1627 2.4190 1.9276
H 3.3634 0.2938 -0.9055
C -1.0472 -2.0736 2.0151
H -1.7681 -4.1334 -3.3440
C -0.4153 -1.6916 -0.3085
H -2.2039 -2.5777 -4.0427
H -2.2821 -0.9064 3.2827
Br -1.1103 2.8266 -1.7229
H 3.3932 1.9703 2.0704
H -2.0306 -2.5747 3.8254
C 1.2598 1.7942 -0.6179
C -0.7797 -2.1612 -1.5701
H 1.2455 1.1177 -1.4720
C 0.9162 -1.2109 -0.1749
H 0.0227 -2.5731 -3.5363
H -3.1483 -2.2176 2.4837
H 0.2452 4.9310 1.7550
H 1.6924 1.9114 2.4659
C -2.1686 -2.5919 -1.9021
N 1.4772 -1.8205 -2.3463
C -0.1648 2.0661 -0.1715
C -2.4147 -3.2653 -3.2237
C 2.3948 2.1425 1.6679
S 1.4143 -0.3041 1.2522
O 0.0354 -2.5100 2.3285
H 1.7239 2.7191 -0.9609
C -0.3234 3.0017 1.0188
H -1.3586 3.3416 1.0562
H -0.7043 1.1424 0.0208
C 0.2272 -2.2035 -2.5420
N -1.3282 -1.6198 0.7276
S 2.3583 3.9097 1.3212
C 2.1929 1.2180 0.4481
N 1.8072 -1.3124 -1.1560
H 0.5162 4.7131 0.0280
C 0.5813 4.2237 0.9998
O -3.0924 -2.3949 -1.1290

**C#Cc1nc(CCO)ncc1Cc1nnsn1, C10H9N5OS**

Frequencies (harmonic, cm-1): 9, 20, 38, 46, 99, 104, 127, 153, 200, 242, 260, 322, 330, 359, 360, 439, 496, 498, 545, 549, 577, 591, 612, 656, 668, 674, 688, 728, 754, 797, 827, 833, 869, 887, 908, 939, 977, 992, 1016, 1079, 1108, 1142, 1172, 1199, 1221, 1239, 1248, 1288, 1295, 1336, 1348, 1387, 1395, 1419, 1450, 1464, 1474, 1479, 1504, 1514, 1589, 1621, 2173, 3008, 3046, 3064, 3103, 3105, 3130, 3166, 3458, 3759
Zero-point energy: 117.5 kcal/mol
Entropy at 298.15 K (vibrations below 60 cm^-1 counted as 60): 523.2 J/(mol K)
Rotational constants (GHz): 0.902, 0.224, 0.206

26
C10H9N5OS
C 0.1413 1.4512 1.2046
C 0.0363 1.2651 -0.1696
H 0.3885 3.3077 -0.6467
C -0.4097 0.0058 -0.5699
N 2.8495 2.0172 -0.8618
C 1.7793 2.1254 -1.7129
C -0.6354 -0.5188 -3.1451
H -1.1031 -3.0170 0.3771
H -0.2972 2.3713 -1.9789
N -0.7218 -0.9524 0.3141
H -2.2016 -3.4205 2.9124
O -1.3526 -3.6066 1.0976
C -0.9265 -1.7294 2.6065
H -2.8103 -2.2722 1.7206
N 3.9534 1.8275 -1.5070
N 2.0296 2.0259 -3.0029
N -0.1672 0.5160 2.0961
H -1.3175 -1.2410 3.4987
C 0.4080 2.3411 -1.1515
C -0.5893 -0.6588 1.6094
C -0.5458 -0.3087 -1.9610
C -1.9080 -2.7705 2.0906
H -0.7168 -0.7193 -4.1851
S 3.6255 1.7916 -3.1291
H 0.4900 2.3992 1.5977
H 0.0010 -2.2296 2.8960

**CC(=O)N(Oc1ccccc1)C(=O)O, C9H9NO4**

Frequencies (harmonic, cm-1): 30, 50, 67, 92, 124, 173, 202, 245, 299, 372, 375, 415, 418, 480, 514, 581, 593, 615, 621, 688, 699, 757, 765, 790, 833, 838, 862, 906, 974, 981, 1002, 1017, 1045, 1066, 1077, 1104, 1171, 1176, 1189, 1222, 1245, 1332, 1353, 1380, 1424, 1473, 1485, 1494, 1504, 1527, 1644, 1654, 1727, 1884, 3064, 3140, 3183, 3191, 3198, 3209, 3215, 3219, 3310
Zero-point energy: 109.1 kcal/mol
Entropy at 298.15 K (vibrations below 60 cm^-1 counted as 60): 463.7 J/(mol K)
Rotational constants (GHz): 1.265, 0.482, 0.425

23
C9H9NO4
H -0.7139 2.1398 2.9146
H 0.7468 2.2845 1.8991
C -1.1731 -0.0434 -3.0985
C -1.5774 -0.6897 -1.9395
H -0.7698 1.7873 1.1667
N 0.8048 -0.4105 1.4092
C 0.1493 0.2995 2.3918
C -0.1701 1.7257 2.0733
O 1.1987 0.2915 0.2943
C 0.7887 0.7698 -1.9537
H -1.1298 -1.1307 0.1169
H 0.3408 1.1877 -3.9995
H -1.7716 -0.1095 -3.9949
C 0.3612 0.1176 -0.8052
O 0.9832 -2.3717 2.6019
H 1.7166 1.3223 -1.9350
O 1.8695 -2.2392 0.5524
C 0.0136 0.6858 -3.1005
C 1.2827 -1.7613 1.4716
C -0.8130 -0.6144 -0.7764
O -0.1471 -0.2358 3.4514
H -2.4921 -1.2646 -1.9290
H 0.5021 -1.7407 3.1891